Reaction energies, calculated (gas phase, 298.15 K, ±3 kJ/mol)

reaction	type	heat of reaction (kJ/mol)	ΔG (kJ/mol)
CSCCN(C)CC(C)(C)C -> CSC=CN(C)CC(C)(C)C + hydrogen ([H][H])	reverse of the hydrogenation of the C=C bond	88.2	51.7
CN(C=CSCCl)CC(C)(C)C + hydrogen chloride (Cl) -> CSC=CN(C)CC(C)(C)C + chlorine (ClCl)	reverse of the chlorination of a saturated carbon	121.2	117.0
CSCC(O)N(C)CC(C)(C)C -> CSC=CN(C)CC(C)(C)C + water (O)	reverse of the addition of water to the C=C bond	31.3	-19.1
CSC(O)CN(C)CC(C)(C)C -> CSC=CN(C)CC(C)(C)C + water (O)	reverse of the addition of water to the C=C bond	19.9	-30.9